Relaxed molecules: calculated positions (Å); atoms in the order of the SMILES, hydrogens last

## CP(C)CSC(=O)CP(C)C

atom x y z
C1 -2.144 -1.260 3.208
P2 -0.905 -1.646 1.904
C3 0.129 -0.136 2.036
C4 -1.948 -1.180 0.449
S5 -1.061 -1.304 -1.116
C6 -0.741 0.415 -1.441
O7 -1.086 1.307 -0.700
C8 0.012 0.641 -2.718
P9 1.847 0.928 -2.548
C10 1.902 2.134 -1.171
C11 2.384 -0.590 -1.668
H12 -1.666 -1.332 4.184
H13 -2.951 -1.990 3.175
H14 -2.560 -0.258 3.091
H15 0.672 -0.169 2.979
H16 0.863 -0.120 1.231
H17 -0.466 0.776 1.986
H18 -2.318 -0.156 0.522
H19 -2.792 -1.867 0.387
H20 -0.114 -0.200 -3.400
H21 -0.394 1.536 -3.189
H22 1.473 3.081 -1.495
H23 1.368 1.798 -0.283
H24 2.949 2.305 -0.920
H25 1.861 -0.759 -0.727
H26 3.452 -0.498 -1.470
H27 2.235 -1.458 -2.309

Double bond: C6=O7

Angles: C1–P2–C3 99°, C1–P2–C4 97°, C3–P2–C4 100°, P2–C4–S5 113°, C4–S5–C6 100°, S5–C6–O7 123°, S5–C6–C8 113°, O7–C6–C8 124°, C6–C8–P9 116°, C8–P9–C10 102°, C8–P9–C11 102°, C10–P9–C11 100°

## C=CCCC(=O)SCCF

atom x y z
C1 -1.527 1.871 0.837
C2 -0.693 1.336 1.727
C3 0.793 1.513 1.694
C4 1.516 0.194 1.401
C5 1.171 -0.289 0.012
O6 1.328 0.379 -0.980
S7 0.494 -1.928 -0.023
C8 0.163 -2.070 -1.786
C9 -1.137 -1.380 -2.134
F10 -1.393 -1.561 -3.485
H11 -2.593 1.701 0.892
H12 -1.161 2.496 0.033
H13 -1.090 0.706 2.515
H14 1.147 1.890 2.656
H15 1.065 2.240 0.929
H16 2.597 0.343 1.431
H17 1.257 -0.567 2.138
H18 0.107 -3.134 -2.013
H19 0.993 -1.622 -2.327
H20 -1.069 -0.312 -1.939
H21 -1.969 -1.807 -1.574

Double bonds: C1=C2, C5=O6

Angles: C1–C2–C3 124°, C2–C3–C4 112°, C3–C4–C5 110°, C4–C5–O6 123°, C4–C5–S7 114°, O6–C5–S7 123°, C5–S7–C8 99°, S7–C8–C9 110°, C8–C9–F10 109°

## C=CCCC[C@H]1CO1

atom x y z
C1 -0.738 1.205 -2.106
C2 -1.335 0.103 -1.654
C3 -1.623 -0.173 -0.210
C4 -0.776 -1.324 0.343
C5 0.713 -0.998 0.421
C6 1.023 0.077 1.421
C7 2.180 0.956 1.273
O8 0.863 1.435 0.988
H9 -0.422 1.982 -1.422
H10 -0.547 1.349 -3.160
H11 -1.622 -0.673 -2.359
H12 -2.678 -0.433 -0.097
H13 -1.445 0.731 0.373
H14 -1.138 -1.591 1.339
H15 -0.917 -2.207 -0.286
H16 1.267 -1.896 0.707
H17 1.083 -0.679 -0.554
H18 0.651 -0.092 2.429
H19 2.645 1.391 2.147
H20 2.816 0.836 0.405

Double bond: C1=C2

Angles: C1–C2–C3 124°, C2–C3–C4 112°, C3–C4–C5 113°, C4–C5–C6 113°, C5–C6–C7 122°, C5–C6–O8 117°, C7–C6–O8 59°, C6–C7–O8 59°, C6–O8–C7 61°